Calculated enthalpies of homolysis (isolated molecules, 298.15 K, ±2 kJ/mol)

**Nc1ccc(C2C=CCC2)cc1**

bond  radicals formed               enthalpy of homolysis (kJ/mol)
C-H   Nc1ccc(C2[C]=CCC2)cc1 + [H]   478
C-H   Nc1ccc(C2C=[C]CC2)cc1 + [H]   475
C-H   Nc1[c]cc(C2C=CCC2)cc1 + [H]   472
C-H   Nc1c[c]c(C2C=CCC2)cc1 + [H]   470
C-N   [NH2] + [c]1ccc(C2C=CCC2)cc1  434
C-H   Nc1ccc(C2[CH]CC=C2)cc1 + [H]  406
N-H   [NH]c1ccc(C2C=CCC2)cc1 + [H]  375
C-C   Nc1cc[c]cc1 + [CH]1C=CCC1     368
C-H   Nc1ccc(C2C=C[CH]C2)cc1 + [H]  354
C-H   Nc1ccc([C]2C=CCC2)cc1 + [H]   315

**O=C(O)C1=CCCC1Cl**

bond  radicals formed            enthalpy of homolysis (kJ/mol)
C-H   O=C(O)C1=[C]CCC1Cl + [H]   482
O-H   [O]C(=O)C1=CCCC1Cl + [H]   461
C-C   O=[C]O + ClC1[C]=CCC1      458
C-O   O=[C]C1=CCCC1Cl + [OH]     457
C-H   O=C(O)C1=CC[CH]C1Cl + [H]  407
C-H   O=C(O)C1=CCC[C]1Cl + [H]   370
C-H   O=C(O)C1=C[CH]CC1Cl + [H]  347
C-Cl  O=C(O)C1=CCC[CH]1 + [Cl]   298

**O=C(O)C1C=CCC1**

bond  radicals formed          enthalpy of homolysis (kJ/mol)
C-H   O=C(O)C1[C]=CCC1 + [H]   482
C-H   O=C(O)C1C=[C]CC1 + [H]   476
O-H   [O]C(=O)C1C=CCC1 + [H]   459
C-O   O=[C]C1C=CCC1 + [OH]     457
C-H   O=C(O)C1[CH]CC=C1 + [H]  411
C-H   O=C(O)C1C=C[CH]C1 + [H]  354
C-H   O=C(O)[C]1C=CCC1 + [H]   328
C-C   O=[C]O + [CH]1C=CCC1     322

**O=C(O)C1CCC=C1c1ccc(F)cc1**

bond  radicals formed                     enthalpy of homolysis (kJ/mol)
C-F   O=C(O)C1CCC=C1c1cc[c]cc1 + [F]      530
C-C   O=C(O)C1[C]=CCC1 + Fc1cc[c]cc1      509
C-H   O=C(O)C1CCC=C1c1c[c]c(F)cc1 + [H]   482
C-H   O=C(O)C1CC[C]=C1c1ccc(F)cc1 + [H]   474
C-H   O=C(O)C1CCC=C1c1[c]cc(F)cc1 + [H]   469
O-H   [O]C(=O)C1CCC=C1c1ccc(F)cc1 + [H]   456
C-O   O=[C]C1CCC=C1c1ccc(F)cc1 + [OH]     454
C-H   O=C(O)C1[CH]CC=C1c1ccc(F)cc1 + [H]  408
C-H   O=C(O)[C]1CCC=C1c1ccc(F)cc1 + [H]   340
C-H   O=C(O)C1C[CH]C=C1c1ccc(F)cc1 + [H]  338
C-C   O=[C]O + Fc1ccc(C2=CCC[CH]2)cc1     323

**O=C(O)CC1=CCCC1**

bond  radicals formed           enthalpy of homolysis (kJ/mol)
C-H   O=C(O)CC1=[C]CCC1 + [H]   477
O-H   [O]C(=O)CC1=CCCC1 + [H]   457
C-O   O=[C]CC1=CCCC1 + [OH]     456
C-C   [CH2]C(=O)O + [C]1=CCCC1  423
C-H   O=C(O)CC1=CC[CH]C1 + [H]  405
C-H   O=C(O)CC1=CCC[CH]1 + [H]  360
C-H   O=C(O)CC1=C[CH]CC1 + [H]  353
C-H   O=C(O)[CH]C1=CCCC1 + [H]  340
C-C   O=[C]O + [CH2]C1=CCCC1    326

**O=C(O)CC1=CCCC1c1cccs1**

bond  radicals formed                  enthalpy of homolysis (kJ/mol)
C-H   O=C(O)CC1=CCCC1c1cc[c]s1 + [H]   491
C-H   O=C(O)CC1=CCCC1c1[c]ccs1 + [H]   484
C-H   O=C(O)CC1=CCCC1c1c[c]cs1 + [H]   482
C-H   O=C(O)CC1=[C]CCC1c1cccs1 + [H]   476
O-H   [O]C(=O)CC1=CCCC1c1cccs1 + [H]   459
C-O   O=[C]CC1=CCCC1c1cccs1 + [OH]     456
C-C   [CH2]C(=O)O + [C]1=CCCC1c1cccs1  433
C-H   O=C(O)CC1=CC[CH]C1c1cccs1 + [H]  408
C-C   O=C(O)CC1=CCC[CH]1 + [c]1cccs1   402
C-H   O=C(O)CC1=C[CH]CC1c1cccs1 + [H]  356
C-H   O=C(O)[CH]C1=CCCC1c1cccs1 + [H]  347
C-C   O=[C]O + [CH2]C1=CCCC1c1cccs1    333
C-H   O=C(O)CC1=CCC[C]1c1cccs1 + [H]   324

**O=C(O)CC1CCC=C1C1CCC1**

bond  radicals formed                  enthalpy of homolysis (kJ/mol)
C-H   O=C(O)CC1CC[C]=C1C1CCC1 + [H]    475
C-O   O=[C]CC1CCC=C1C1CCC1 + [OH]      457
O-H   [O]C(=O)CC1CCC=C1C1CCC1 + [H]    457
C-C   O=C(O)CC1[C]=CCC1 + [CH]1CCC1    445
C-H   O=C(O)CC1CCC=C1C1[CH]CC1 + [H]   421
C-H   O=C(O)CC1CCC=C1C1C[CH]C1 + [H]   420
C-H   O=C(O)CC1[CH]CC=C1C1CCC1 + [H]   408
C-C   O=[C]O + [CH2]C1CCC=C1C1CCC1     391
C-H   O=C(O)[CH]C1CCC=C1C1CCC1 + [H]   390
C-H   O=C(O)CC1CCC=C1[C]1CCC1 + [H]    356
C-H   O=C(O)CC1C[CH]C=C1C1CCC1 + [H]   353
C-H   O=C(O)C[C]1CCC=C1C1CCC1 + [H]    352
C-C   [CH2]C(=O)O + [CH]1CCC=C1C1CCC1  302

**O=CC1=CCCC1**

bond  radicals formed       enthalpy of homolysis (kJ/mol)
C-H   O=CC1=[C]CCC1 + [H]   478
C-C   [CH]=O + [C]1=CCCC1   426
C-H   O=CC1=CC[CH]C1 + [H]  405
C-H   O=[C]C1=CCCC1 + [H]   379
C-H   O=CC1=CCC[CH]1 + [H]  365
C-H   O=CC1=C[CH]CC1 + [H]  334